**Computed tautomeric equilibria (gas phase, 298.15 K, machine-learned potential, ±1.9 kJ/mol)**

tautomer A,tautomer B,ΔH (A to B) (kJ/mol),ΔG (A to B) (kJ/mol)
COCNC(O)C(=N)S,COCNC(=O)C(N)S,-76,-78
COCNC(O)C(N)=S,COCNC(=O)C(N)S,-37,-38
COCNC(O)=C(N)S,COCNC(=O)C(N)S,-78,-77
COCN=C(O)C(N)S,COCNC(=O)C(N)S,-59,-57
COCNC(O)C(=N)S(C)(=O)=O,COCNC(=O)C(N)S(C)(=O)=O,-120,-119
COCN=C(O)C(N)S(C)(=O)=O,COCNC(=O)C(N)S(C)(=O)=O,-66,-64
COCNC(O)=C(N)S(C)(=O)=O,COCNC(=O)C(N)S(C)(=O)=O,-66,-67
COCNC(O)=C(N)SC,COCNC(=O)C(N)SC,-76,-76
COCN=C(O)C(N)SC,COCNC(=O)C(N)SC,-60,-61
COCNC(O)C(=N)SC,COCNC(=O)C(N)SC,-83,-84
COCNC(O)C(=N)c1ccc(OC)cc1,COCNC(=O)C(N)c1ccc(OC)cc1,-80,-83
COCNC(O)=C(N)c1ccc(OC)cc1,COCNC(=O)C(N)c1ccc(OC)cc1,-85,-87
COCN=C(O)C(N)c1ccc(OC)cc1,COCNC(=O)C(N)c1ccc(OC)cc1,-50,-54